Computed conformers of C#CCN(C=O)CC(=O)O (isolated molecules, atoms numbered as in the SMILES, hydrogens last, ±0.4 kJ/mol):

{"conformer": "1", "shape": "C2-C3-N4-C5 127°; C3-N4-C5-O6 173°; C3-N4-C7-C8 -73°; N4-C7-C8-O9 1°; C7-C8-O10-H17 180°", "relative_energy_kj_per_mol": 0.0}
{"conformer": "2", "shape": "C2-C3-N4-C5 127°; C3-N4-C5-O6 -2°; C3-N4-C7-C8 -70°; N4-C7-C8-O9 -4°; C7-C8-O10-H17 180°", "relative_energy_kj_per_mol": 2.8}
{"conformer": "3", "shape": "C2-C3-N4-C5 113°; C3-N4-C5-O6 176°; C3-N4-C7-C8 -102°; N4-C7-C8-O9 116°; C7-C8-O10-H17 1°; hydrogen bond O10-H···O6 1.79 Å", "relative_energy_kj_per_mol": 4.4}
{"conformer": "4", "shape": "C2-C3-N4-C5 109°; C3-N4-C5-O6 -171°; C3-N4-C7-C8 97°; N4-C7-C8-O9 -125°; C7-C8-O10-H17 3°; hydrogen bond O10-H···O6 1.79 Å", "relative_energy_kj_per_mol": 6.8}
{"conformer": "5", "shape": "C2-C3-N4-C5 -128°; C3-N4-C5-O6 2°; C3-N4-C7-C8 72°; N4-C7-C8-O9 -170°; C7-C8-O10-H17 179°", "relative_energy_kj_per_mol": 8.1}